**Computed bond lengths and angles (isolated molecules, atoms numbered as in the SMILES, hydrogens last)**

NC(=O)CC(=O)c1ccc(Cl)cc1

{"bond": "N1-C2", "length_angstrom": 1.356}
{"bond": "C2=O3", "length_angstrom": 1.215}
{"bond": "C2-C4", "length_angstrom": 1.524}
{"bond": "C4-C5", "length_angstrom": 1.517}
{"bond": "C5=O6", "length_angstrom": 1.217}
{"bond": "C5-C7", "length_angstrom": 1.486}
{"bond": "C7:C8", "length_angstrom": 1.397}
{"bond": "C8:C9", "length_angstrom": 1.384}
{"bond": "C9:C10", "length_angstrom": 1.392}
{"bond": "C10-Cl11", "length_angstrom": 1.727}
{"bond": "C10:C12", "length_angstrom": 1.388}
{"bond": "C12:C13", "length_angstrom": 1.389}
{"bond": "C13:C7", "length_angstrom": 1.396}

{"angle": "N1-C2-O3", "value_degrees": 123.8}
{"angle": "N1-C2-C4", "value_degrees": 113.8}
{"angle": "O3-C2-C4", "value_degrees": 122.4}
{"angle": "C2-C4-C5", "value_degrees": 109.7}
{"angle": "C4-C5-O6", "value_degrees": 119.7}
{"angle": "C4-C5-C7", "value_degrees": 118.8}
{"angle": "O6-C5-C7", "value_degrees": 121.4}
{"angle": "C5-C7-C8", "value_degrees": 118.4}
{"angle": "C5-C7-C13", "value_degrees": 121.8}
{"angle": "C8-C7-C13", "value_degrees": 119.7}
{"angle": "C7-C8-C9", "value_degrees": 120.5}
{"angle": "C8-C9-C10", "value_degrees": 119.0}
{"angle": "C9-C10-Cl11", "value_degrees": 119.2}
{"angle": "C9-C10-C12", "value_degrees": 121.5}

NC(=O)CC(N)=O

{"bond": "N1-C2", "length_angstrom": 1.352}
{"bond": "C2=O3", "length_angstrom": 1.221}
{"bond": "C2-C4", "length_angstrom": 1.514}
{"bond": "C4-C5", "length_angstrom": 1.526}
{"bond": "C5-N6", "length_angstrom": 1.350}
{"bond": "C5=O7", "length_angstrom": 1.216}

{"angle": "N1-C2-O3", "value_degrees": 122.0}
{"angle": "N1-C2-C4", "value_degrees": 115.4}
{"angle": "O3-C2-C4", "value_degrees": 122.6}
{"angle": "C2-C4-C5", "value_degrees": 115.2}
{"angle": "C4-C5-N6", "value_degrees": 115.4}
{"angle": "C4-C5-O7", "value_degrees": 120.3}
{"angle": "N6-C5-O7", "value_degrees": 124.2}

NCC(=O)CC(=O)B(O)O

{"bond": "N1-C2", "length_angstrom": 1.441}
{"bond": "C2-C3", "length_angstrom": 1.513}
{"bond": "C3=O4", "length_angstrom": 1.215}
{"bond": "C3-C5", "length_angstrom": 1.513}
{"bond": "C5-C6", "length_angstrom": 1.529}
{"bond": "C6=O7", "length_angstrom": 1.219}
{"bond": "C6-B8", "length_angstrom": 1.625}
{"bond": "B8-O9", "length_angstrom": 1.343}
{"bond": "B8-O10", "length_angstrom": 1.350}

{"angle": "N1-C2-C3", "value_degrees": 116.6}
{"angle": "C2-C3-O4", "value_degrees": 121.8}
{"angle": "C2-C3-C5", "value_degrees": 116.5}
{"angle": "O4-C3-C5", "value_degrees": 121.7}
{"angle": "C3-C5-C6", "value_degrees": 111.7}
{"angle": "C5-C6-O7", "value_degrees": 119.0}
{"angle": "C5-C6-B8", "value_degrees": 122.4}
{"angle": "O7-C6-B8", "value_degrees": 118.5}
{"angle": "C6-B8-O9", "value_degrees": 123.8}
{"angle": "C6-B8-O10", "value_degrees": 115.8}
{"angle": "O9-B8-O10", "value_degrees": 120.4}

NCC(=O)CC(=O)C(F)(F)F

{"bond": "N1-C2", "length_angstrom": 1.455}
{"bond": "C2-C3", "length_angstrom": 1.520}
{"bond": "C3=O4", "length_angstrom": 1.204}
{"bond": "C3-C5", "length_angstrom": 1.525}
{"bond": "C5-C6", "length_angstrom": 1.505}
{"bond": "C6=O7", "length_angstrom": 1.204}
{"bond": "C6-C8", "length_angstrom": 1.543}
{"bond": "C8-F9", "length_angstrom": 1.340}
{"bond": "C8-F10", "length_angstrom": 1.323}
{"bond": "C8-F11", "length_angstrom": 1.334}

{"angle": "N1-C2-C3", "value_degrees": 110.5}
{"angle": "C2-C3-O4", "value_degrees": 122.1}
{"angle": "C2-C3-C5", "value_degrees": 116.0}
{"angle": "O4-C3-C5", "value_degrees": 121.9}
{"angle": "C3-C5-C6", "value_degrees": 111.3}
{"angle": "C5-C6-O7", "value_degrees": 122.9}
{"angle": "C5-C6-C8", "value_degrees": 118.4}
{"angle": "O7-C6-C8", "value_degrees": 118.3}
{"angle": "C6-C8-F9", "value_degrees": 108.2}
{"angle": "C6-C8-F10", "value_degrees": 111.6}
{"angle": "C6-C8-F11", "value_degrees": 113.1}
{"angle": "F9-C8-F10", "value_degrees": 108.2}
{"angle": "F9-C8-F11", "value_degrees": 107.2}
{"angle": "F10-C8-F11", "value_degrees": 108.4}